# Calculated vibrations (gas phase, harmonic)

## CN(C)[C@H]1CCC[C@@H](CO)N1, C8H18N2O

Vibrational wavenumbers, cm⁻¹: 69, 91, 125, 159, 186, 249, 259, 267, 288, 301, 336, 367, 416, 446, 470, 503, 557, 568, 676, 818, 842, 868, 892, 916, 922, 981, 997, 1005, 1069, 1070, 1084, 1114, 1124, 1138, 1153, 1156, 1182, 1194, 1231, 1238, 1270, 1295, 1320, 1324, 1349, 1364, 1366, 1376, 1383, 1413, 1426, 1439, 1446, 1465, 1478, 1488, 1491, 1493, 1503, 1509, 1513, 1520, 1527, 2930, 2932, 2955, 2965, 2987, 3018, 3042, 3044, 3072, 3079, 3082, 3090, 3093, 3098, 3120, 3140, 3486, 3760
Zero-point energy: 700 kJ/mol
Entropy at 298.15 K (vibrations below 60 cm^-1 counted as 60): 435.8 J/(mol K)
Rotational constants (GHz): 1.755, 0.716, 0.596

## CC(=O)N1C[C@H](OCCNCC#N)[C@@](N)(NO)S[C@@]1(F)Br, C10H17BrFN5O3S

Vibrational wavenumbers, cm⁻¹: 21, 37, 47, 59, 77, 81, 85, 94, 109, 121, 160, 174, 183, 204, 208, 223, 232, 252, 271, 292, 306, 323, 337, 343, 353, 371, 387, 392, 422, 438, 476, 493, 500, 540, 568, 599, 606, 623, 633, 662, 718, 737, 780, 804, 812, 818, 888, 891, 914, 936, 948, 1015, 1025, 1044, 1050, 1059, 1065, 1086, 1091, 1126, 1141, 1160, 1172, 1199, 1210, 1247, 1263, 1276, 1298, 1315, 1342, 1355, 1363, 1370, 1377, 1384, 1403, 1414, 1431, 1436, 1476, 1480, 1487, 1495, 1507, 1512, 1516, 1528, 1641, 1771, 2293, 3038, 3044, 3048, 3051, 3068, 3073, 3083, 3110, 3125, 3128, 3170, 3175, 3482, 3538, 3539, 3634, 3692
Zero-point energy: 777 kJ/mol
Entropy at 298.15 K (vibrations below 60 cm^-1 counted as 60): 660.1 J/(mol K)
Rotational constants (GHz): 0.450, 0.135, 0.118

## C#Cc1cccc(N(C)C)c1, C10H11N

Vibrational wavenumbers, cm⁻¹: 58, 118, 122, 146, 175, 200, 285, 291, 368, 396, 436, 472, 487, 548, 563, 614, 633, 654, 698, 710, 791, 870, 872, 888, 984, 989, 1019, 1086, 1116, 1135, 1155, 1180, 1196, 1232, 1270, 1331, 1351, 1384, 1449, 1468, 1488, 1497, 1503, 1519, 1533, 1540, 1622, 1649, 2164, 2984, 2990, 3088, 3089, 3135, 3145, 3188, 3215, 3226, 3229, 3464
Zero-point energy: 479 kJ/mol
Entropy at 298.15 K (vibrations below 60 cm^-1 counted as 60): 421.5 J/(mol K)
Rotational constants (GHz): 2.101, 0.741, 0.553

## C=C=CCF, C4H5F

Vibrational wavenumbers, cm⁻¹: 79, 191, 340, 353, 537, 603, 868, 878, 950, 1016, 1042, 1090, 1150, 1267, 1354, 1418, 1483, 1516, 2024, 3064, 3126, 3145, 3170, 3233
Zero-point energy: 203 kJ/mol
Entropy at 298.15 K (vibrations below 60 cm^-1 counted as 60): 312.2 J/(mol K)
Rotational constants (GHz): 20.136, 2.299, 2.262

## CCO[SiH2]Cl, C2H7ClOSi

Vibrational wavenumbers, cm⁻¹: 32, 74, 164, 248, 276, 394, 546, 649, 746, 793, 819, 914, 969, 997, 1132, 1144, 1188, 1324, 1406, 1434, 1493, 1508, 1530, 2272, 2322, 3020, 3051, 3069, 3132, 3141
Zero-point energy: 238 kJ/mol
Entropy at 298.15 K (vibrations below 60 cm^-1 counted as 60): 355.8 J/(mol K)
Rotational constants (GHz): 7.241, 1.459, 1.281

## COC(=O)C#CCB(O)O, C5H7BO4

Vibrational wavenumbers, cm⁻¹: 8, 46, 48, 100, 126, 157, 209, 286, 319, 356, 396, 448, 472, 539, 583, 606, 644, 766, 773, 836, 856, 989, 1031, 1055, 1108, 1182, 1185, 1216, 1228, 1311, 1379, 1438, 1461, 1478, 1497, 1507, 1768, 2304, 3048, 3068, 3090, 3152, 3186, 3819, 3856
Zero-point energy: 329 kJ/mol
Entropy at 298.15 K (vibrations below 60 cm^-1 counted as 60): 440.5 J/(mol K)
Rotational constants (GHz): 4.578, 0.462, 0.422